Tautomers (computed, gas phase, 298.15 K, machine-learned potential, ±0.4 kcal/mol):

tautomer A: tautomer B | ΔH (A to B) (kcal/mol) | ΔG (A to B) (kcal/mol) | B at equilibrium (%)
C=CC(O)C(=O)C#CC: CC#CC(=O)C(=O)CC | -11.1 | -11.9 | >99
C=CC(O)=C(O)C#CC: CC#CC(=O)C(=O)CC | -11.2 | -11.7 | >99
C=CC(=O)C(O)C#CC: CC#CC(=O)C(=O)CC | -11.1 | -11.6 | >99
CC#CC(=O)C(O)=CC: CC#CC(=O)C(=O)CC | 0.4 | -0.1 | 55
NC=C(O)NCC1CO1: NCC(=O)NCC1CO1 | -25.9 | -25.9 | >99
N=CC(O)NCC1CO1: NCC(=O)NCC1CO1 | -25.4 | -25.4 | >99
NCC(O)=NCC1CO1: NCC(=O)NCC1CO1 | -13.2 | -13.7 | >99